Calculated geometry (gas phase, Å, at the energy minimum)

54
C20H32N2
H 5.12 -1.15 1.20
H -1.44 1.99 0.35
C 5.67 1.42 -2.43
C -0.04 -1.06 1.02
H -5.92 0.52 -0.83
H -3.99 1.97 -0.04
H -1.83 1.88 -1.35
H 0.45 1.53 -1.25
H -4.88 -0.78 3.00
H -7.29 -0.50 2.28
C 4.47 -0.86 0.37
C -5.13 -0.97 1.97
H -0.03 -2.09 -0.90
C -1.52 1.29 -0.48
H 4.77 -0.53 -2.32
C 6.15 2.51 -1.71
C 5.14 0.32 -1.75
C -6.56 -0.81 1.54
H -0.34 -3.12 0.47
H -2.68 0.08 0.89
C 0.66 0.13 0.34
H 0.79 0.91 1.10
H -2.56 -2.18 0.78
H -3.94 1.19 -1.63
H 4.40 -1.72 -0.30
H -0.26 -0.03 -1.60
H -2.33 -2.99 -0.77
C 5.08 0.30 -0.36
H 3.14 0.30 1.60
C 2.06 -0.25 -0.17
C -2.06 -2.10 -0.20
C -2.65 0.30 -0.18
H -6.92 -1.48 0.78
C -0.55 -2.14 0.05
N -2.55 -0.95 -0.95
N -5.15 0.19 -0.27
C 6.09 2.50 -0.32
H -4.56 -1.75 1.48
H 1.98 -1.11 -0.84
H -5.56 1.16 1.60
H -3.49 -1.18 -1.24
C -0.14 0.72 -0.81
H 6.46 3.34 0.24
H -0.87 -0.70 1.63
H 5.52 1.40 1.43
C 3.07 -0.55 0.93
H 0.66 -1.51 1.72
H 6.56 3.37 -2.23
H 5.72 1.42 -3.51
C -3.96 0.99 -0.55
C -5.53 0.19 1.11
H 2.75 -1.40 1.53
H 2.44 0.58 -0.77
C 5.56 1.40 0.34
SMILES: c1ccc(CCC[C@@H]2CCCN[C@H](CNC3CC3)CC2)cc1

34
C13H19NS
H -2.23 -4.38 2.26
C -1.33 -2.34 -0.84
C 2.85 2.34 0.59
C 2.27 3.43 1.49
H -3.36 -1.65 -0.86
C -0.38 0.55 -0.69
H 0.05 -4.39 1.27
C 0.16 -0.49 -1.66
H -1.05 3.10 -0.06
H 3.00 4.21 1.67
C -0.14 2.75 0.44
H 1.98 3.01 2.45
H 0.50 0.01 -2.57
H -1.32 0.96 -1.09
N -0.39 -3.09 -0.25
H -0.46 -2.23 -2.76
C -2.01 -3.79 1.38
C -2.63 -2.27 -0.36
H -0.64 0.06 0.26
H -3.99 -2.96 1.16
H 3.17 2.80 -0.35
H 2.33 0.46 -0.30
C 1.85 1.23 0.30
H -0.44 2.32 1.40
H -1.75 -1.07 -2.50
H 0.86 2.17 -1.35
H 3.73 1.92 1.07
S 0.84 4.24 0.75
C -2.98 -3.00 0.77
H 1.56 0.74 1.24
C -0.88 -1.54 -2.04
C 0.57 1.70 -0.40
H 1.02 -1.00 -1.24
C -0.74 -3.79 0.83
SMILES: c1ccc(CCC[C@@H]2CCCSC2)nc1